**Geometry and vibrations (computed, gas phase, Å, at the energy minimum)**

CC(=O)NCOC(=O)[C@@H](O)S(C)(=O)=O, C6H11NO6S:

25
CC(=O)NCOC(=O)[C@@H](O)S(C)(=O)=O C6H11NO6S
O -2.1093 -0.8668 2.6967
H 0.3879 0.7862 -2.4739
C 3.0126 0.5741 0.6485
C -1.4616 0.2548 -1.0139
O 1.5928 -0.6352 -0.8562
H -1.4399 -2.8300 0.8228
C -2.2966 -0.0557 0.2127
C -0.6049 -2.1613 1.0066
C 0.3451 1.5993 -1.7579
H 3.5962 1.4875 0.5561
H -2.9745 -1.4042 -0.9299
H 3.6686 -0.2902 0.6356
H 2.4701 0.5922 1.5938
H -2.7587 0.8476 0.6138
H 0.0009 -1.9857 0.1203
C 1.9957 0.4350 -0.4459
S -1.2331 -0.6244 1.5931
O -0.1476 0.3056 1.7342
O -1.4436 -0.4950 -1.9568
N 1.5215 1.6208 -0.9650
O -3.2397 -1.0297 -0.0778
H 0.0136 -2.5390 1.8181
O -0.8054 1.4018 -0.8967
H 1.7067 2.4547 -0.4351
H 0.2032 2.5575 -2.2434

Frequencies (harmonic, cm-1): 50, 71, 87, 92, 99, 112, 121, 179, 196, 207, 212, 259, 295, 311, 356, 370, 388, 423, 461, 500, 508, 534, 579, 605, 631, 666, 737, 762, 861, 874, 931, 956, 977, 994, 1007, 1063, 1124, 1127, 1166, 1181, 1221, 1265, 1285, 1308, 1344, 1357, 1378, 1402, 1420, 1451, 1461, 1465, 1481, 1496, 1500, 1542, 1766, 1795, 3054, 3059, 3086, 3124, 3134, 3163, 3168, 3184, 3195, 3634, 3711
Zero-point energy: 499.6 kJ/mol
Entropy at 298.15 K (vibrations below 60 cm^-1 counted as 60): 514.7 J/(mol K)
Rotational constants (GHz): 0.925, 0.535, 0.419

CC(=O)O[C@@H](O)C(=O)OCC#N, C6H7NO5:

19
CC(=O)O[C@@H](O)C(=O)OCC#N C6H7NO5
O -0.7303 -0.8674 1.1774
H -0.5038 2.3534 -2.2688
H -2.1416 0.5324 1.1922
O -0.6032 0.6821 -1.0398
N -0.3586 -0.0680 -4.2892
C -1.0582 0.5208 1.2835
C 0.8491 -2.6015 1.0106
H 1.0385 1.5453 -1.9617
O 1.4183 -0.2581 1.0172
H 0.4580 -3.0736 1.9090
C 0.5887 -1.1319 1.0679
O 0.0398 2.4092 0.2510
O -0.7159 1.0616 2.4936
C -0.2183 0.5619 -3.3316
H 0.1723 1.4280 2.4169
H 0.3247 -3.0265 0.1572
C -0.4509 1.3236 0.1304
H 1.9147 -2.7774 0.9245
C -0.0232 1.3858 -2.1402

Frequencies (harmonic, cm-1): 26, 47, 70, 81, 98, 120, 147, 189, 230, 293, 311, 347, 348, 394, 455, 522, 564, 600, 627, 718, 830, 863, 944, 991, 1023, 1024, 1051, 1064, 1076, 1166, 1245, 1268, 1285, 1333, 1394, 1407, 1420, 1468, 1479, 1486, 1496, 1796, 1826, 2312, 3069, 3082, 3121, 3133, 3144, 3187, 3786
Zero-point energy: 358.6 kJ/mol
Entropy at 298.15 K (vibrations below 60 cm^-1 counted as 60): 473.1 J/(mol K)
Rotational constants (GHz): 1.329, 0.665, 0.510

CC(=O)O[C@@H](O)C(=O)OCC(C)(C)C, C9H16O5:

30
CC(=O)O[C@@H](O)C(=O)OCC(C)(C)C C9H16O5
O -0.4139 -1.3096 2.1593
C -3.1965 0.6971 -0.9727
H 3.5847 1.7557 -0.2905
C -1.5321 -0.9576 -0.3000
H -1.5556 2.4362 0.3469
H -0.3276 1.2838 0.8692
H -2.1019 -1.2389 0.5838
C 3.5912 0.6810 -0.4299
H -3.4759 0.0910 -1.8360
H -3.3996 1.7404 -1.2138
C -0.8551 0.9080 -1.8168
O 1.9265 0.6297 1.3110
O -0.1455 -1.3062 -0.0866
C 1.6921 -1.9900 1.2292
H 1.6708 -1.3315 3.0080
O 2.1624 -1.9999 2.5160
H 3.3323 0.4292 -1.4562
O 2.5588 -1.2853 0.3315
H 0.2030 0.7732 -1.5945
H -1.9857 1.1193 1.4456
H -1.8372 -1.5687 -1.1483
H 1.7094 -3.0040 0.8359
C -1.7204 0.5190 -0.6215
C 2.6073 0.0498 0.5032
C 0.2525 -1.4652 1.1719
H -1.1002 0.3039 -2.6922
H -1.0183 1.9554 -2.0714
H -3.8357 0.4159 -0.1346
C -1.3731 1.3873 0.5846
H 4.5833 0.2811 -0.2310

Frequencies (harmonic, cm-1): 30, 38, 60, 76, 91, 95, 115, 164, 201, 220, 242, 256, 274, 281, 287, 321, 351, 370, 390, 406, 427, 456, 527, 576, 602, 625, 714, 763, 824, 853, 922, 942, 954, 956, 966, 970, 1019, 1023, 1059, 1060, 1074, 1092, 1169, 1242, 1257, 1269, 1290, 1308, 1332, 1353, 1400, 1401, 1409, 1412, 1421, 1439, 1473, 1480, 1486, 1486, 1489, 1492, 1496, 1512, 1517, 1528, 1796, 1810, 3025, 3028, 3036, 3066, 3067, 3100, 3103, 3107, 3111, 3112, 3115, 3131, 3136, 3142, 3183, 3772
Zero-point energy: 659.0 kJ/mol
Entropy at 298.15 K (vibrations below 60 cm^-1 counted as 60): 533.7 J/(mol K)
Rotational constants (GHz): 1.069, 0.483, 0.399

CC(=O)O[C@@H](O)C(=O)OCC(N)=O, C6H9NO6:

22
CC(=O)O[C@@H](O)C(=O)OCC(N)=O C6H9NO6
H 0.2603 -1.7503 3.5295
H 0.3445 -2.6715 -1.1336
C -0.0894 -1.0520 1.5555
O -1.4083 3.1612 -2.1425
O -0.9931 -1.0257 0.7535
O 0.8958 0.8161 -0.6763
C 1.4445 -1.4426 -0.1917
H 2.5220 -1.3082 -0.2689
C 0.4466 1.8478 -1.5717
C -1.0249 2.2144 -1.4827
O 1.1063 -2.7236 -0.5430
H -1.2837 -0.8838 3.2983
H -2.7893 1.7038 -0.6724
H 0.2616 -0.0014 3.3569
H -1.5042 0.6384 -0.2225
H 1.0210 2.7291 -1.3075
C 0.7556 -0.4340 -1.1139
H 0.6559 1.5631 -2.5994
O 1.1963 -1.1905 1.1958
N -1.8081 1.4914 -0.6607
O 0.2235 -0.7649 -2.1386
C -0.2327 -0.9165 3.0361

Frequencies (harmonic, cm-1): 32, 42, 64, 75, 107, 112, 133, 168, 208, 273, 290, 307, 344, 383, 440, 444, 494, 519, 550, 573, 620, 634, 674, 715, 829, 857, 876, 948, 1025, 1037, 1046, 1067, 1077, 1110, 1173, 1253, 1296, 1310, 1326, 1390, 1403, 1422, 1426, 1463, 1478, 1479, 1486, 1646, 1768, 1786, 1811, 3069, 3103, 3105, 3145, 3173, 3187, 3569, 3708, 3758
Zero-point energy: 435.5 kJ/mol
Entropy at 298.15 K (vibrations below 60 cm^-1 counted as 60): 491.9 J/(mol K)
Rotational constants (GHz): 1.282, 0.563, 0.458

CC(=O)O[C@@H](O)C(=O)OCC1CC1, C8H12O5:

25
CC(=O)O[C@@H](O)C(=O)OCC1CC1 C8H12O5
O -0.8309 2.0986 -1.1443
H -3.0908 -0.6104 2.5706
H 2.1924 1.9721 -1.5497
H -0.0143 1.4565 -3.0813
H -0.0364 -1.1184 2.3471
C 0.2075 1.6003 -0.7993
H -1.3285 -1.9687 1.3830
O 0.9483 1.5270 -3.0693
H 0.9640 -3.1182 -1.5057
H 0.0025 1.4032 2.3770
O 1.9010 0.0107 -1.5759
O 0.5450 1.2733 0.4425
H 2.0989 -2.3521 -0.3700
C 1.3529 1.3191 -1.7766
H 2.5092 -2.4298 -2.0780
C 1.0096 -1.0016 -1.5799
C -2.0698 -0.2653 2.6074
C -1.0192 -1.0741 1.9001
H -1.0206 2.3481 1.2666
H -2.0686 0.2143 0.4423
O -0.1753 -0.8303 -1.7109
C -0.5158 1.3970 1.4210
H -1.7895 0.2262 3.5277
C -1.4577 0.2426 1.3323
C 1.6859 -2.3201 -1.3768

Frequencies (harmonic, cm-1): 31, 40, 51, 67, 81, 100, 124, 166, 210, 251, 276, 306, 333, 388, 406, 434, 520, 558, 616, 626, 709, 779, 812, 826, 853, 856, 926, 941, 966, 1006, 1022, 1036, 1052, 1061, 1073, 1078, 1141, 1168, 1203, 1220, 1228, 1250, 1286, 1316, 1337, 1383, 1400, 1419, 1443, 1477, 1477, 1480, 1487, 1498, 1522, 1798, 1810, 3066, 3081, 3114, 3140, 3143, 3144, 3150, 3183, 3196, 3233, 3246, 3760
Zero-point energy: 528.6 kJ/mol
Entropy at 298.15 K (vibrations below 60 cm^-1 counted as 60): 496.2 J/(mol K)
Rotational constants (GHz): 1.171, 0.620, 0.472